Isomers (calculated, gas phase, 298.15 K)

**C10H11Cl (±0.2 kcal/mol)**

isomer	enthalpy above the lowest of these (kcal/mol)
CC#C/C=C/C=C/C=C/CCl	0.0
CC#C/C=C/C=C/C=C\CCl	1.4
CC#C/C=C/C=C\C=C\CCl	1.5
CC#C/C=C/C=C\C=C/CCl	3.1

**C9H11BO2S2 (±0.2 kcal/mol)**

isomer	enthalpy above the lowest of these (kcal/mol)
C=C[C@H](S/C=C\B(O)O)c1cccs1	0.0
C=C[C@H](S/C=C/B(O)O)c1cccs1	0.3

**C14H15N3O2 (±0.3 kcal/mol)**

isomer	enthalpy above the lowest of these (kcal/mol)
C[C@H](CO)[C@@H](CO)c1cc2ncncc2cc1C#N	0.0
C[C@H](CO)[C@H](CO)c1cc2ncncc2cc1C#N	0.9

**C7H9FO2 (±0.2 kcal/mol)**

isomer	enthalpy above the lowest of these (kcal/mol)
O=C[C@H]1CCC(=O)[C@@H](F)C1	0.0
O=C[C@H]1CCC(=O)[C@H](F)C1	0.0

**C5H7NO4S (±0.2 kcal/mol)**

isomer	enthalpy above the lowest of these (kcal/mol)
CS[C@H]1C[C@H]([N+](=O)[O-])C(=O)O1	0.0
CS[C@H]1C[C@@H]([N+](=O)[O-])C(=O)O1	1.2

**C4H6BF3O2 (±0.5 kcal/mol)**

isomer	enthalpy above the lowest of these (kcal/mol)
CC(=O)CBOC(F)(F)F	0.0
O=C(O)CBCC(F)(F)F	15.7
COC(=O)CBC(F)(F)F	38.5

**C6H9FO (±0.18 kcal/mol)**

isomer	enthalpy above the lowest of these (kcal/mol)
O[C@H]1C[C@H]1/C=C/CF	0.0
O[C@H]1C[C@@H]1/C=C/CF	0.8
O[C@H]1C[C@H]1/C=C\CF	1.6
O[C@H]1C[C@@H]1/C=C\CF	2.6

**C17H25BBrNO3 (±0.3 kcal/mol)**

isomer	enthalpy above the lowest of these (kcal/mol)
O=C(CC[C@H](Br)[C@H]1CCCC[C@H]1CB(O)O)Nc1ccccc1	0.0
O=C(CC[C@H](Br)[C@@H]1CCCC[C@@H]1CB(O)O)Nc1ccccc1	0.4
O=C(CC[C@H](Br)[C@H]1CCCC[C@@H]1CB(O)O)Nc1ccccc1	1.4
O=C(CC[C@H](Br)[C@@H]1CCCC[C@H]1CB(O)O)Nc1ccccc1	2.8